## Electron affinities of radicals, calculated (gas phase, 298.15 K, ±1.8 kJ/mol)

radical,anion,electron affinity (kJ/mol)
[O]CCC=CP,[O-]CCC=CP,202.8